Calculated conformers (isolated molecules, atoms numbered as in the SMILES, hydrogens last, ±0.4 kJ/mol)

**CP(C)c1nc(C(=O)N[C@@H]2CC[C@@H](C(F)F)[C@@H]3CCO[C@H]3N2)co1**

conformer: shape, energy above the lowest (kJ/mol)
1: C1-P2-C4-N5 23°; N5-C6-C7-O8 -177°; C6-C7-N9-C10 -177°; C7-N9-C10-C11 -168°; C12-C13-C14-F15 70°, 0.00
2: C1-P2-C4-N5 -123°; N5-C6-C7-O8 178°; C6-C7-N9-C10 -180°; C7-N9-C10-C11 -171°; C12-C13-C14-F15 70°, 0.25
3: C1-P2-C4-N5 -22°; N5-C6-C7-O8 178°; C6-C7-N9-C10 -178°; C7-N9-C10-C11 -87°; C12-C13-C14-F15 -172°, 5.77
4: C1-P2-C4-N5 -142°; N5-C6-C7-O8 178°; C6-C7-N9-C10 -179°; C7-N9-C10-C11 -89°; C12-C13-C14-F15 -171°, 9.25
5: C1-P2-C4-N5 15°; N5-C6-C7-O8 -176°; C6-C7-N9-C10 -169°; C7-N9-C10-C11 -151°; C12-C13-C14-F15 76°, 9.67

**CP(C)c1nc(C(=O)N[C@@H]2CC[C@@H](C(F)F)[C@H]3CCO[C@@H]3N2)co1**

1: C1-P2-C4-N5 19°; N5-C6-C7-O8 -179°; C6-C7-N9-C10 -175°; C7-N9-C10-C11 -130°; C12-C13-C14-F15 -53°, 0.00
2: C1-P2-C4-N5 118°; N5-C6-C7-O8 -178°; C6-C7-N9-C10 -173°; C7-N9-C10-C11 -166°; C12-C13-C14-F15 76°, 1.16
3: C1-P2-C4-N5 123°; N5-C6-C7-O8 -180°; C6-C7-N9-C10 -179°; C7-N9-C10-C11 -79°; C12-C13-C14-F15 73°, 6.74
4: C1-P2-C4-N5 178°; N5-C6-C7-O8 178°; C6-C7-N9-C10 175°; C7-N9-C10-C11 69°; C12-C13-C14-F15 -52°; hydrogen bond N22-H···O8 2.27 Å, 12.17
5: C1-P2-C4-N5 -25°; N5-C6-C7-O8 178°; C6-C7-N9-C10 174°; C7-N9-C10-C11 56°; C12-C13-C14-F15 -162°, 15.48

**CP(C)c1nc(C(=O)N[C@@H]2CC[C@@H](C(F)F)[C@H]3CCO[C@H]3N2)co1**

1: C1-P2-C4-N5 -15°; N5-C6-C7-O8 180°; C6-C7-N9-C10 180°; C7-N9-C10-C11 -167°; C12-C13-C14-F15 -180°, 0.00
2: C1-P2-C4-N5 -126°; N5-C6-C7-O8 179°; C6-C7-N9-C10 -178°; C7-N9-C10-C11 -170°; C12-C13-C14-F15 -178°, 1.03
3: C1-P2-C4-N5 117°; N5-C6-C7-O8 -179°; C6-C7-N9-C10 -179°; C7-N9-C10-C11 -172°; C12-C13-C14-F15 -64°, 1.16
4: C1-P2-C4-N5 129°; N5-C6-C7-O8 -179°; C6-C7-N9-C10 -178°; C7-N9-C10-C11 -169°; C12-C13-C14-F15 -178°, 3.90
5: C1-P2-C4-N5 26°; N5-C6-C7-O8 -178°; C6-C7-N9-C10 180°; C7-N9-C10-C11 -171°; C12-C13-C14-F15 -165°, 12.83

**CP(C)c1nc(C(=O)O[C@@H]2C[C@@H](NN)[C@@](C)(CCO)C2)n[nH]1**

1: C1-P2-C4-N5 -58°; N5-C6-C7-O8 -6°; C6-C7-O9-C10 -179°; C7-O9-C10-C11 -170°; C11-C12-N13-N14 -70°, 0.00
2: C1-P2-C4-N5 157°; N5-C6-C7-O8 -178°; C6-C7-O9-C10 180°; C7-O9-C10-C11 -73°; C11-C12-N13-N14 -64°, 8.68
3: C1-P2-C4-N5 -54°; N5-C6-C7-O8 -12°; C6-C7-O9-C10 178°; C7-O9-C10-C11 -75°; C11-C12-N13-N14 -154°, 13.64
4: C1-P2-C4-N5 46°; N5-C6-C7-O8 178°; C6-C7-O9-C10 -180°; C7-O9-C10-C11 -166°; C11-C12-N13-N14 -67°, 19.03
5: C1-P2-C4-N5 -47°; N5-C6-C7-O8 8°; C6-C7-O9-C10 -178°; C7-O9-C10-C11 -167°; C11-C12-N13-N14 -166°, 20.72